Computed bonds broken and formed (gas phase, 298.15 K, bond dissociation enthalpies in kcal/mol, machine-learned potential, ±0.5 kcal/mol)

O=C(O)c1nnsn1 + N → NC(=O)O + c1nnsn1; broken C-C in O=C(O)c1nnsn1 102.9, N-H in N 107.2; formed C-N in NC(=O)O 104.0, C-H in c1nnsn1 116.8; ΔH 210.1 - 220.8 = -10.7 kcal/mol